Conformers (calculated, isolated molecules, atoms numbered as in the SMILES, hydrogens last, ±0.1 kcal/mol)

C[Si](C)(C)/C=C/C=C=O

conformer,shape,relative energy (kcal/mol)
1,C1-Si2-C5-C6 121°; C5-C6-C7-C8 -180°,0.00
2,C1-Si2-C5-C6 59°; C5-C6-C7-C8 180°,1.27
3,C1-Si2-C5-C6 60°; C5-C6-C7-C8 -1°,2.62

C[Si](C)(C)/C=C\C=C=O

conformer,shape,relative energy (kcal/mol)
1,C1-Si2-C5-C6 61°; C5-C6-C7-C8 -180°,0.00
2,C1-Si2-C5-C6 -37°; C5-C6-C7-C8 -32°,2.08

C#CC/C=C\OCCCl

conformer,shape,relative energy (kcal/mol)
1,C2-C3-C4-C5 128°; C4-C5-O6-C7 -158°; C5-O6-C7-C8 79°; O6-C7-C8-Cl9 180°,0.00
2,C2-C3-C4-C5 125°; C4-C5-O6-C7 166°; C5-O6-C7-C8 -79°; O6-C7-C8-Cl9 -180°,0.30
3,C2-C3-C4-C5 129°; C4-C5-O6-C7 -165°; C5-O6-C7-C8 -175°; O6-C7-C8-Cl9 180°,0.37
4,C2-C3-C4-C5 -131°; C4-C5-O6-C7 140°; C5-O6-C7-C8 -70°; O6-C7-C8-Cl9 -62°,0.50
5,C2-C3-C4-C5 -121°; C4-C5-O6-C7 -147°; C5-O6-C7-C8 70°; O6-C7-C8-Cl9 62°,0.74

C=CCS(=O)(=O)O

conformer,shape,relative energy (kcal/mol)
1,C1-C2-C3-S4 -112°; C2-C3-S4-O5 177°; C3-S4-O7-H13 -89°,0.00
2,C1-C2-C3-S4 121°; C2-C3-S4-O5 50°; C3-S4-O7-H13 -103°,0.91
3,C1-C2-C3-S4 113°; C2-C3-S4-O5 -74°; C3-S4-O7-H13 109°,1.12
4,C1-C2-C3-S4 -115°; C2-C3-S4-O5 -65°; C3-S4-O7-H13 104°,1.27
5,C1-C2-C3-S4 112°; C2-C3-S4-O5 171°; C3-S4-O7-H13 106°,1.33